Computed conformers (isolated molecules, atoms numbered as in the SMILES, hydrogens last, from a machine-learned potential, ±0.004 eV)

C[Si](C)(C)[C@@H]1COCC[C@@H]1[C@H](O)[C@@H]1CO[C@@H]2CC[C@H]2C1

| conformer | shape | relative energy (eV) |
| --- | --- | --- |
| 1 | C1-Si2-C5-C6 -36°; C9-C10-C11-O12 180°; C10-C11-O12-H39 -162°; C10-C11-C13-C14 178°; Si2 on C5 axial; C11 on C10 equatorial; C11 on C13 axial; C17 on C16 equatorial; C18 on C19 equatorial; hydrogen bond O12-H···O15 2.00 Å | 0.000 |
| 2 | C1-Si2-C5-C6 -38°; C9-C10-C11-O12 -56°; C10-C11-O12-H39 166°; C10-C11-C13-C14 -58°; Si2 on C5 axial; C11 on C10 equatorial; C11 on C13 axial; C17 on C16 equatorial; C18 on C19 equatorial | 0.124 |
| 3 | C1-Si2-C5-C6 95°; C9-C10-C11-O12 -91°; C10-C11-O12-H39 -159°; C10-C11-C13-C14 179°; Si2 on C5 axial; C11 on C10 equatorial; C11 on C13 axial; C17 on C16 equatorial; C18 on C19 equatorial; hydrogen bond O12-H···O15 1.96 Å | 0.143 |
| 4 | C1-Si2-C5-C6 -32°; C9-C10-C11-O12 -72°; C10-C11-O12-H39 61°; C10-C11-C13-C14 78°; Si2 on C5 axial; C11 on C10 equatorial; C11 on C13 axial; C17 on C16 equatorial; C18 on C19 equatorial | 0.254 |
| 5 | C1-Si2-C5-C6 53°; C9-C10-C11-O12 177°; C10-C11-O12-H39 -161°; C10-C11-C13-C14 179°; hydrogen bond O12-H···O15 1.97 Å | 0.285 |

C[Si](C)(C)[C@@H]1COCC[C@@H]1N

| conformer | shape | relative energy (eV) |
| --- | --- | --- |
| 1 | C1-Si2-C5-C6 -75°; C9-C10-N11-H29 57°; Si2 on C5 equatorial; N11 on C10 axial | 0.000 |
| 2 | C1-Si2-C5-C6 167°; C9-C10-N11-H29 -71°; Si2 on C5 equatorial; N11 on C10 axial | 0.065 |
| 3 | C1-Si2-C5-C6 -163°; C9-C10-N11-H29 176° | 0.228 |
| 4 | C1-Si2-C5-C6 49°; C9-C10-N11-H29 -57° | 0.245 |
| 5 | C1-Si2-C5-C6 52°; C9-C10-N11-H29 177° | 0.289 |

C[Si](C)(C)[C@@H]1COCC[C@H]1N

| conformer | shape | relative energy (eV) |
| --- | --- | --- |
| 1 | C1-Si2-C5-C6 -151°; C9-C10-N11-H29 -55°; Si2 on C5 equatorial; N11 on C10 equatorial | 0.000 |
| 2 | C1-Si2-C5-C6 -153°; C9-C10-N11-H29 -170°; Si2 on C5 equatorial; N11 on C10 equatorial | 0.070 |
| 3 | C1-Si2-C5-C6 -42°; C9-C10-N11-H29 -58° | 0.252 |
| 4 | C1-Si2-C5-C6 -68°; C9-C10-N11-H29 177° | 0.294 |
| 5 | C1-Si2-C5-C6 -39°; C9-C10-N11-H29 -162° | 0.301 |

C[Si](C)(C)[C@@H]1CS[C@H](Cl)C1

| conformer | shape | relative energy (eV) |
| --- | --- | --- |
| 1 | C1-Si2-C5-C6 -178° | 0.000 |
| 2 | C1-Si2-C5-C6 65° | 0.018 |
| 3 | C1-Si2-C5-C6 35° | 0.054 |

C[Si](C)(C)[C@@H]1CS[C@@H](/N=C/c2cn[nH]c2)[C@@H]2C[C@H](Br)[C@H]21

| conformer | shape | relative energy (eV) |
| --- | --- | --- |
| 1 | C1-Si2-C5-C6 -167°; S7-C8-N9-C10 -111°; N9-C10-C11-C12 178°; Si2 on C5 equatorial; N9 on C8 equatorial; C17 on C16 equatorial; C18 on C20 equatorial | 0.000 |
| 2 | C1-Si2-C5-C6 -166°; S7-C8-N9-C10 -109°; N9-C10-C11-C12 -1°; Si2 on C5 equatorial; N9 on C8 equatorial; C17 on C16 equatorial; C18 on C20 equatorial | 0.012 |
| 3 | C1-Si2-C5-C6 -48°; S7-C8-N9-C10 1°; N9-C10-C11-C12 -179°; Si2 on C5 equatorial; N9 on C8 equatorial; C17 on C16 equatorial; C18 on C20 equatorial | 0.022 |
| 4 | C1-Si2-C5-C6 -167°; S7-C8-N9-C10 0°; N9-C10-C11-C12 0°; Si2 on C5 equatorial; N9 on C8 equatorial; C17 on C16 equatorial; C18 on C20 equatorial | 0.024 |

C[Si](C)(C)[C@@H]1CS[C@@H](/N=C\c2cn[nH]c2)[C@@H]2C[C@@H](Br)[C@H]21

| conformer | shape | relative energy (eV) |
| --- | --- | --- |
| 1 | C1-Si2-C5-C6 -174°; S7-C8-N9-C10 -92°; N9-C10-C11-C12 -158°; Si2 on C5 equatorial; N9 on C8 equatorial; C17 on C16 equatorial; C18 on C20 equatorial | 0.000 |
| 2 | C1-Si2-C5-C6 67°; S7-C8-N9-C10 -92°; N9-C10-C11-C12 20°; Si2 on C5 equatorial; N9 on C8 equatorial; C17 on C16 equatorial; C18 on C20 equatorial | 0.022 |
| 3 | C1-Si2-C5-C6 66°; S7-C8-N9-C10 -138°; N9-C10-C11-C12 -15°; Si2 on C5 equatorial; N9 on C8 equatorial; C17 on C16 equatorial; C18 on C20 equatorial | 0.113 |